Isomers, computed (isolated molecules, 298.15 K)

C17H22N2O2S2 (±0.3 kcal/mol)

isomer: relative enthalpy (kcal/mol)
- O=C([C@H]1Cc2ccccc2O1)[C@@]1(C[C@@H]2CCSS2)CCNCN1: 0.0
- O=C([C@H]1Cc2ccccc2O1)[C@@]1(C[C@H]2CCSS2)CCNCN1: 3.0
- O=C([C@H]1Cc2ccccc2O1)[C@]1(C[C@@H]2CCSS2)CCNCN1: 5.3
- O=C([C@H]1Cc2ccccc2O1)[C@]1(C[C@H]2CCSS2)CCNCN1: 4.7

C12H19ClN2OSi (±0.7 kcal/mol)

- C[Si](C)(C)CNC(=O)[C@H](N)c1ccc(Cl)cc1: 1.6
- C[Si](C)(C)[C@H](N)C(=O)NCc1ccc(Cl)cc1: 0.0
- C[Si](C)(C)[C@H]1CN(/C=C/c2cnco2)C[C@H]1Cl: 36.1

C10H10N2O4 (±0.3 kcal/mol)

- CC(=O)/C(Cc1ccc([N+](=O)[O-])cc1)=N\O: 4.9
- CC(=O)/C(Cc1ccc([N+](=O)[O-])cc1)=N/O: 0.0

C13H14N4O5 (±0.9 kcal/mol)

- C=CCOc1nnc2ccc([N+](=O)[O-])c(NO)c2c1OCC: 19.0
- O=C(CN(O)c1ccc([C@H](O)c2ccnnn2)o1)[C@@H]1CCO1: 0.0

C12H23NOS (±0.2 kcal/mol)

- CN(C)[C@H]1CCC[C@@H]2SCC[C@@]21CCO: 3.6
- CN(C)[C@H]1CCC[C@@H]2SCC[C@]21CCO: 8.2
- CN(C)[C@H]1CCC[C@H]2SCC[C@@]21CCO: 2.4
- CN(C)[C@H]1CCC[C@H]2SCC[C@]21CCO: 0.0

C8H14O4S2 (±0.6 kcal/mol)

- CS(=O)(=O)[C@H]1C[C@@H]1S(=O)(=O)C1CCC1: 38.3
- CS(=O)(=O)[C@]12CCS[C@@]1(CO)CCO2: 0.0

C15H19N (±0.3 kcal/mol)

- C=C[C@H](N/C=C/Cc1ccccc1)C(=C)C: 0.6
- C=C[C@H](N/C=C\Cc1ccccc1)C(=C)C: 0.0

C15H22O2Si (±0.8 kcal/mol)

- C=C(CO/C=C\[Si](C)(C)C)c1ccc(OC)cc1: 34.6
- C=C[C@H](OC(=O)CCc1ccccc1)[Si](C)(C)C: 0.0